Calculated positions (Å), relaxed molecules. Atoms in the order of the SMILES, hydrogens last

**O=C=C(CC1CC1)C(=O)O**

atom x y z
O1 1.720 -1.967 0.943
C2 1.304 -0.892 0.916
C3 0.811 0.341 0.883
C4 -0.434 0.671 0.093
C5 -1.145 -0.558 -0.401
C6 -1.920 -0.493 -1.681
C7 -0.622 -1.252 -1.630
C8 1.512 1.381 1.621
O9 1.165 2.535 1.661
O10 2.609 0.922 2.270
H11 -1.086 1.270 0.730
H12 -0.160 1.302 -0.755
H13 -1.552 -1.197 0.372
H14 -2.835 -1.060 -1.751
H15 -1.928 0.451 -2.208
H16 0.234 -0.808 -2.119
H17 -0.661 -2.329 -1.668
H18 2.991 1.683 2.723

**Nc1ccc([C@H](F)CCF)cc1**

atom x y z
N1 0.458 -3.627 -1.216
C2 0.225 -2.418 -0.556
C3 1.280 -1.705 0.015
C4 1.047 -0.479 0.625
C5 -0.229 0.070 0.668
C6 -0.457 1.421 1.273
F7 -1.612 1.395 2.061
C8 -0.654 2.521 0.243
C9 0.545 2.696 -0.655
F10 1.662 3.023 0.112
C11 -1.281 -0.642 0.092
C12 -1.060 -1.872 -0.509
H13 -0.341 -4.236 -1.256
H14 1.277 -4.120 -0.900
H15 2.281 -2.115 -0.015
H16 1.875 0.060 1.069
H17 0.371 1.674 1.935
H18 -0.867 3.455 0.763
H19 -1.518 2.271 -0.376
H20 0.389 3.506 -1.366
H21 0.779 1.779 -1.193
H22 -2.284 -0.241 0.132
H23 -1.887 -2.416 -0.946